Weakest bonds of unstable molecules, computed (gas phase, 298.15 K, from a machine-learned potential, ±0.02 eV)

molecule: weakest bond, bond dissociation enthalpy (eV)
O=[N+]([O-])N1CCC(C(F)(F)F)C1: N-N, 1.962
CC(OO)C(=O)O: O-O, 2.041